**Conformers of COC(=O)CN(C)C(=O)Cc1ccccc1, computed (isolated molecules, atoms numbered as in the SMILES, hydrogens last, machine-learned potential, ±0.1 kcal/mol)**

{"conformer": "1", "shape": "C1-O2-C3-O4 1°; O2-C3-C5-N6 173°; C3-C5-N6-C7 83°; C5-N6-C8-O9 -6°; N6-C8-C10-C11 -74°", "relative_energy_kcal_per_mol": 0.00}
{"conformer": "2", "shape": "C1-O2-C3-O4 3°; O2-C3-C5-N6 176°; C3-C5-N6-C7 75°; C5-N6-C8-O9 168°; N6-C8-C10-C11 78°", "relative_energy_kcal_per_mol": 0.11}
{"conformer": "3", "shape": "C1-O2-C3-O4 -1°; O2-C3-C5-N6 -173°; C3-C5-N6-C7 -82°; C5-N6-C8-O9 9°; N6-C8-C10-C11 -71°", "relative_energy_kcal_per_mol": 0.38}
{"conformer": "4", "shape": "C1-O2-C3-O4 -3°; O2-C3-C5-N6 -7°; C3-C5-N6-C7 84°; C5-N6-C8-O9 -7°; N6-C8-C10-C11 -80°", "relative_energy_kcal_per_mol": 0.73}
{"conformer": "5", "shape": "C1-O2-C3-O4 1°; O2-C3-C5-N6 -170°; C3-C5-N6-C7 82°; C5-N6-C8-O9 173°; N6-C8-C10-C11 -72°", "relative_energy_kcal_per_mol": 1.02}